Distorted molecules: calculated positions (Å), relaxed positions (Å), forces (eV/Å, ±0.009) and work on the way back, half of force times distance (eV); atoms in the order of the SMILES, hydrogens last

CC(C)/C=C\OCOc1ccccc1

{"atoms": ["C", "C", "C", "C", "C", "O", "C", "O", "C", "C", "C", "C", "C", "C", "H", "H", "H", "H", "H", "H", "H", "H", "H", "H", "H", "H", "H", "H", "H", "H"],
 "positions": [[1.11, -1.16, -1.4], [0.52, -1.95, -0.23], [0.56, -3.45, -0.52], [1.25, -1.64, 1.03], [0.77, -0.96, 2.07], [-0.55, -0.54, 2.1], [-0.7, 0.75, 2.61], [-0.04, 1.72, 1.84], [-0.47, 1.9, 0.55], [0.27, 2.81, -0.2], [-0.07, 3.06, -1.52], [-1.16, 2.42, -2.1], [-1.89, 1.51, -1.35], [-1.56, 1.24, -0.02], [2.17, -1.41, -1.53], [1.04, -0.09, -1.22], [0.59, -1.39, -2.33], [-0.52, -1.64, -0.11], [0.02, -3.68, -1.44], [0.1, -4.01, 0.29], [1.59, -3.79, -0.63], [2.28, -1.97, 1.11], [1.35, -0.71, 2.95], [-0.11, 0.87, 3.9], [-1.77, 0.94, 2.66], [1.12, 3.3, 0.27], [0.51, 3.77, -2.09], [-1.42, 2.61, -3.13], [-2.73, 1.0, -1.79], [-2.12, 0.51, 0.53]],
 "relaxed_positions": [[1.11, -1.16, -1.4], [0.52, -1.95, -0.23], [0.56, -3.45, -0.52], [1.25, -1.64, 1.03], [0.77, -0.96, 2.07], [-0.55, -0.54, 2.1], [-0.7, 0.75, 2.61], [-0.04, 1.72, 1.84], [-0.47, 1.9, 0.55], [0.27, 2.81, -0.2], [-0.07, 3.06, -1.52], [-1.16, 2.42, -2.1], [-1.89, 1.51, -1.35], [-1.56, 1.24, -0.02], [2.17, -1.41, -1.53], [1.04, -0.09, -1.22], [0.59, -1.39, -2.33], [-0.52, -1.64, -0.11], [0.02, -3.68, -1.44], [0.1, -4.01, 0.29], [1.59, -3.79, -0.63], [2.28, -1.97, 1.11], [1.35, -0.71, 2.95], [-0.25, 0.84, 3.6], [-1.77, 0.94, 2.66], [1.12, 3.3, 0.27], [0.51, 3.77, -2.09], [-1.42, 2.61, -3.13], [-2.73, 1.0, -1.79], [-2.12, 0.51, 0.53]],
 "forces": [[0.0, 0.01, 0.02], [0.02, 0.0, 0.0], [-0.02, 0.01, 0.03], [0.0, 0.0, -0.01], [0.1, -0.05, -0.06], [0.06, 0.49, 0.43], [1.63, 0.07, 2.92], [0.07, -0.2, 0.49], [-0.04, 0.0, -0.11], [-0.03, -0.02, 0.01], [0.02, 0.0, 0.03], [-0.03, -0.05, 0.03], [0.03, 0.04, -0.01], [0.0, 0.02, -0.03], [0.0, 0.0, 0.0], [0.0, 0.0, 0.0], [-0.01, 0.0, -0.02], [0.0, 0.0, -0.01], [0.0, 0.0, -0.01], [0.01, 0.0, -0.01], [0.01, 0.0, 0.0], [-0.02, 0.0, 0.0], [-0.06, 0.02, 0.01], [-1.81, -0.32, -3.97], [0.1, 0.03, 0.27], [0.0, 0.0, 0.0], [0.0, 0.0, 0.0], [0.0, 0.01, -0.02], [-0.01, -0.01, -0.01], [-0.01, -0.02, 0.0]],
 "work": [[0.0], [0.0], [0.0], [0.0], [0.0], [0.0], [0.0], [0.0], [0.0], [0.0], [0.0], [0.0], [0.0], [0.0], [0.0], [0.0], [0.0], [0.0], [0.0], [0.0], [0.0], [0.0], [0.0], [0.73], [0.0], [0.0], [0.0], [0.0], [0.0], [0.0]]}

Sum of the work: 0.73 eV. Energy above the relaxed shape: 0.98 eV

O=CC(=O)CCC(=O)c1ccc(C(F)(F)F)cc1

{"atoms": ["O", "C", "C", "O", "C", "C", "C", "O", "C", "C", "C", "C", "C", "F", "F", "F", "C", "C", "H", "H", "H", "H", "H", "H", "H", "H", "H"],
 "positions": [[3.53, 1.78, 3.82], [2.79, 2.51, 3.22], [2.48, 2.33, 1.74], [1.86, 3.21, 1.18], [2.98, 1.09, 1.05], [1.98, 0.6, 0.03], [0.66, 0.24, 0.8], [0.52, 0.42, 1.89], [-0.42, -0.37, -0.12], [-0.29, -0.57, -1.49], [-1.34, -1.13, -2.22], [-2.51, -1.48, -1.57], [-3.64, -2.12, -2.32], [-3.48, -2.04, -3.64], [-4.81, -1.54, -2.03], [-3.77, -3.42, -2.01], [-2.65, -1.29, -0.19], [-1.61, -0.73, 0.53], [2.31, 3.39, 3.67], [3.92, 1.35, 0.56], [3.2, 0.34, 1.8], [2.37, -0.26, -0.52], [1.77, 1.38, -0.71], [0.62, -0.29, -2.0], [-1.24, -1.28, -3.28], [-3.57, -1.56, 0.3], [-1.69, -0.56, 1.59]],
 "relaxed_positions": [[3.53, 1.78, 3.82], [2.79, 2.51, 3.22], [2.48, 2.33, 1.74], [1.86, 3.21, 1.18], [2.98, 1.09, 1.05], [1.98, 0.6, 0.03], [0.68, 0.23, 0.7], [0.52, 0.42, 1.89], [-0.42, -0.37, -0.12], [-0.29, -0.57, -1.49], [-1.34, -1.13, -2.22], [-2.51, -1.48, -1.57], [-3.64, -2.12, -2.32], [-3.48, -2.04, -3.64], [-4.81, -1.54, -2.03], [-3.77, -3.42, -2.01], [-2.65, -1.29, -0.19], [-1.61, -0.73, 0.53], [2.31, 3.39, 3.67], [3.92, 1.35, 0.56], [3.2, 0.34, 1.8], [2.37, -0.26, -0.52], [1.77, 1.38, -0.71], [0.62, -0.29, -2.0], [-1.24, -1.28, -3.28], [-3.57, -1.56, 0.3], [-1.69, -0.56, 1.59]],
 "forces": [[-0.01, 0.0, -0.01], [0.0, 0.02, 0.03], [0.1, -0.01, -0.02], [-0.04, 0.01, 0.0], [0.13, 0.07, -0.07], [-0.28, 0.05, 0.74], [1.47, -1.68, -10.91], [-1.19, 1.41, 9.06], [-0.04, 0.16, 0.89], [0.16, 0.09, 0.14], [0.03, 0.02, 0.06], [-0.04, -0.02, 0.01], [0.04, 0.02, 0.02], [-0.01, -0.01, 0.01], [-0.02, 0.0, -0.01], [-0.01, 0.0, -0.01], [-0.06, -0.02, 0.01], [0.0, -0.04, -0.18], [0.0, 0.0, -0.01], [0.05, 0.02, 0.04], [0.02, -0.01, 0.01], [-0.14, -0.05, 0.11], [-0.12, -0.03, 0.09], [0.0, 0.0, -0.02], [0.0, 0.0, 0.0], [-0.01, -0.01, -0.01], [-0.02, 0.0, 0.01]],
 "work": [[0.0], [0.0], [0.0], [0.0], [0.0], [0.0], [0.57], [0.0], [0.0], [0.0], [0.0], [0.0], [0.0], [0.0], [0.0], [0.0], [0.0], [0.0], [0.0], [0.0], [0.0], [0.0], [0.0], [0.0], [0.0], [0.0], [0.0]]}

Sum of the work: 0.57 eV. Energy above the relaxed shape: 0.50 eV

CC(C)/C=C\C=N\c1ccncc1

{"atoms": ["C", "C", "C", "C", "C", "C", "N", "C", "C", "C", "N", "C", "C", "H", "H", "H", "H", "H", "H", "H", "H", "H", "H", "H", "H", "H", "H"],
 "positions": [[-2.47, 0.6, -2.66], [-1.51, -0.43, -2.19], [-2.13, -1.88, -2.56], [0.05, -0.51, -2.41], [1.03, -0.43, -1.54], [0.8, 0.04, -0.12], [1.99, 0.45, 0.56], [1.69, 0.62, 1.93], [0.88, -0.28, 2.69], [0.89, 0.08, 4.03], [1.46, 0.93, 4.65], [2.12, 1.67, 3.84], [2.46, 1.7, 2.61], [-3.53, 0.39, -2.57], [-2.12, 0.59, -3.81], [-1.95, 1.46, -2.54], [-1.83, -0.54, -0.96], [-1.9, -2.04, -3.36], [-2.98, -1.89, -2.43], [-1.44, -2.8, -1.9], [0.27, -0.56, -3.44], [1.98, -0.1, -2.0], [-0.07, 0.07, 0.44], [0.48, -1.22, 2.52], [0.18, -0.74, 4.72], [2.65, 2.6, 4.55], [3.05, 2.32, 2.12]],
 "relaxed_positions": [[-2.28, 0.58, -2.78], [-1.51, -0.53, -2.06], [-2.04, -1.9, -2.47], [-0.05, -0.43, -2.39], [0.97, -0.17, -1.56], [0.85, 0.07, -0.13], [1.89, 0.33, 0.57], [1.7, 0.52, 1.95], [0.94, -0.34, 2.74], [0.84, -0.08, 4.1], [1.43, 0.95, 4.71], [2.17, 1.76, 3.94], [2.35, 1.58, 2.58], [-3.34, 0.51, -2.57], [-2.15, 0.49, -3.86], [-1.93, 1.56, -2.48], [-1.66, -0.41, -0.99], [-1.9, -2.05, -3.54], [-3.1, -1.98, -2.26], [-1.52, -2.7, -1.95], [0.18, -0.58, -3.44], [1.98, -0.13, -1.94], [-0.14, 0.06, 0.32], [0.46, -1.21, 2.32], [0.26, -0.74, 4.74], [2.64, 2.59, 4.45], [2.96, 2.26, 2.0]],
 "forces": [[2.71, -1.91, -5.34], [-1.42, -5.26, 5.74], [14.47, 2.12, 14.13], [-4.34, 0.91, -0.39], [0.17, 2.85, 1.78], [7.3, 0.45, -0.09], [-5.25, -1.89, -2.01], [1.33, -0.25, -0.57], [2.62, 3.83, -0.36], [-7.55, -10.33, 0.41], [1.21, 3.17, 3.77], [5.39, 8.79, 7.0], [-4.88, -6.21, -3.01], [0.33, 0.49, 0.4], [-1.76, -0.19, 1.25], [-0.06, 3.72, 1.61], [1.73, 0.73, -2.65], [4.27, -3.32, -15.96], [-15.29, -0.45, 2.91], [-2.46, 2.75, -1.71], [0.49, -0.21, -1.1], [0.07, -1.08, 0.85], [-1.71, -0.2, 0.4], [-0.64, -1.21, -1.32], [1.91, 2.19, -1.76], [-1.09, -2.18, -2.07], [2.46, 2.7, -1.93]],
 "work": [[0.6], [0.64], [1.27], [0.25], [0.35], [0.19], [0.37], [0.01], [-0.05], [1.03], [0.13], [0.88], [0.69], [0.06], [0.0], [0.23], [0.23], [1.45], [1.19], [0.28], [-0.02], [0.04], [0.04], [0.13], [0.06], [0.12], [-0.08]]}

Sum of the work: 10.09 eV. Energy above the relaxed shape: 9.99 eV

Fc1ccc(\C=C/C=C/C=C/[C@@H]2CO2)cc1

{"atoms": ["F", "C", "C", "C", "C", "C", "C", "C", "C", "C", "C", "C", "C", "O", "C", "C", "H", "H", "H", "H", "H", "H", "H", "H", "H", "H", "H", "H", "H"],
 "positions": [[-2.51, 4.75, -2.55], [-2.25, 3.44, -2.51], [-2.38, 2.77, -1.3], [-2.11, 1.41, -1.26], [-1.71, 0.72, -2.41], [-1.43, -0.73, -2.39], [-0.75, -1.41, -1.44], [-0.08, -0.84, -0.3], [0.52, -1.6, 0.65], [1.25, -1.04, 1.77], [1.87, -1.46, 2.71], [2.62, -1.2, 3.81], [3.75, -1.9, 4.42], [2.5, -1.86, 5.09], [-1.62, 1.42, -3.61], [-1.88, 2.79, -3.67], [-2.7, 3.31, -0.42], [-2.24, 0.87, -0.33], [-1.79, -1.28, -3.25], [-0.66, -2.48, -1.57], [-0.02, 0.24, -0.22], [0.47, -2.68, 0.58], [1.3, 0.04, 1.83], [1.82, -2.87, 2.66], [2.61, -0.11, 3.88], [4.03, -2.88, 4.03], [4.55, -1.33, 4.89], [-1.33, 0.9, -4.51], [-1.8, 3.34, -4.59]],
 "relaxed_positions": [[-2.51, 4.75, -2.55], [-2.25, 3.44, -2.51], [-2.38, 2.77, -1.3], [-2.11, 1.41, -1.26], [-1.71, 0.72, -2.41], [-1.43, -0.73, -2.39], [-0.75, -1.41, -1.44], [-0.08, -0.84, -0.3], [0.52, -1.6, 0.65], [1.25, -1.04, 1.77], [1.86, -1.78, 2.7], [2.62, -1.2, 3.81], [3.75, -1.9, 4.42], [2.5, -1.86, 5.09], [-1.62, 1.42, -3.61], [-1.88, 2.79, -3.67], [-2.7, 3.31, -0.42], [-2.24, 0.87, -0.33], [-1.79, -1.28, -3.25], [-0.66, -2.48, -1.57], [-0.02, 0.24, -0.22], [0.47, -2.68, 0.58], [1.3, 0.04, 1.83], [1.82, -2.87, 2.66], [2.61, -0.11, 3.88], [4.03, -2.88, 4.03], [4.55, -1.33, 4.89], [-1.33, 0.9, -4.51], [-1.8, 3.34, -4.59]],
 "forces": [[0.0, -0.01, 0.0], [-0.01, 0.02, 0.02], [0.0, 0.01, -0.01], [0.01, -0.03, -0.01], [0.0, 0.02, 0.02], [0.0, 0.0, 0.01], [0.0, -0.08, -0.01], [0.12, 0.09, 0.19], [0.0, -0.42, 0.04], [-3.99, 6.08, -6.09], [2.07, -13.55, 3.43], [1.98, 3.54, 2.9], [-0.1, -0.16, -0.26], [-0.29, -0.15, -0.44], [-0.01, 0.02, 0.0], [0.02, -0.03, -0.01], [0.0, 0.01, 0.01], [0.0, 0.01, 0.0], [0.01, 0.01, 0.02], [0.0, 0.01, 0.0], [0.0, -0.02, 0.0], [0.05, -0.02, 0.06], [-0.57, 0.85, -0.88], [0.19, 3.29, 0.21], [0.62, 0.52, 0.92], [-0.06, -0.02, -0.02], [-0.04, 0.04, -0.05], [0.0, 0.0, -0.01], [-0.01, 0.0, 0.0]],
 "work": [[0.0], [0.0], [0.0], [0.0], [0.0], [0.0], [0.0], [0.0], [0.0], [0.0], [2.14], [0.0], [0.0], [0.0], [0.0], [0.0], [0.0], [0.0], [0.0], [0.0], [0.0], [0.0], [0.0], [0.0], [0.0], [0.0], [0.0], [0.0], [0.0]]}

Sum of the work: 2.14 eV. Energy above the relaxed shape: 2.62 eV